**Reaction enthalpies from bond strengths, calculated (isolated molecules, 298.15 K, bond dissociation enthalpies in kJ/mol, from a machine-learned potential, ±2 kJ/mol)**

CC(C)(C)CC(=O)OCF + CCl → COC(=O)CC(C)(C)C + FCCl
Broken: O-C in CC(C)(C)CC(=O)OCF 390.5, C-Cl in CCl 349.7
Formed: O-C in COC(=O)CC(C)(C)C 363.1, C-Cl in FCCl 355.1
ΔH = 740.2 - 718.2 = 22.0 kJ/mol

NCc1cscc1S + C → Cc1cscc1S + CN
Broken: C-C in NCc1cscc1S 424.3, C-H in C 438.0
Formed: C-C in Cc1cscc1S 449.1, C-H in CN 387.8
ΔH = 862.3 - 836.9 = 25.4 kJ/mol